**Electron affinities of radicals, calculated (isolated molecules, 298.15 K, ±0.02 eV)**

radical: anion, electron affinity (eV)
CC(CCl)OC(=O)[CH]N: CC(CCl)OC(=O)[CH-]N, 1.291
CC(CCl)OC(=O)C[NH]: CC(CCl)OC(=O)C[NH-], 1.203
CC(CCl)OC(=O)[CH]Oc1ccccc1: CC(CCl)OC(=O)[CH-]Oc1ccccc1, 2.029
CC(CN(C)C)OC(=O)[CH]B(O)O: CC(CN(C)C)OC(=O)[CH-]B(O)O, 2.516
CC(CN(C)C)OC(=O)CB([O])O: CC(CN(C)C)OC(=O)CB([O-])O, 3.429
CC(CN(C)C)OC(=O)[CH]CF: CC(CN(C)C)OC(=O)[CH-]CF, 2.204
CC(C[NH])OC(=O)CP(C)C: CC(C[NH-])OC(=O)CP(C)C, 1.112
CC(CN)OC(=O)[CH]P(C)C: CC(CN)OC(=O)[CH-]P(C)C, 2.117
CC(C[NH])OC(=O)Cc1ccncc1: CC(C[NH-])OC(=O)Cc1ccncc1, 1.194
CC(CN)OC(=O)[CH]c1ccncc1: CC(CN)OC(=O)[CH-]c1ccncc1, 2.493
CC(C[O])OC(=O)CCC(=O)O: CC(C[O-])OC(=O)CCC(=O)O, 2.214
CC(CO)OC(=O)[CH]CC(=O)O: CC(CO)OC(=O)[CH-]CC(=O)O, 2.266
CC(CO)OC(=O)C[CH]C(=O)O: CC(CO)OC(=O)C[CH-]C(=O)O, 2.414
CC(CO)OC(=O)CCC([O])=O: CC(CO)OC(=O)CCC(=O)[O-], 4.094
CC(COc1ccccc1)OC(=O)[CH]B(O)O: CC(COc1ccccc1)OC(=O)[CH-]B(O)O, 2.686
CC(COc1ccccc1)OC(=O)CB([O])O: CC(COc1ccccc1)OC(=O)CB([O-])O, 3.501